## Computed bond lengths and angles (isolated molecules, atoms numbered as in the SMILES, hydrogens last)

### CCC/C=C\C(=O)CSC

bond	length (Å)
C1-C2	1.521
C2-C3	1.531
C3-C4	1.495
C4=C5	1.342
C5-C6	1.478
C6=O7	1.219
C6-C8	1.512
C8-S9	1.809
S9-C10	1.801

angle	value (degrees)
C1-C2-C3	111.6
C2-C3-C4	111.6
C3-C4-C5	127.2
C4-C5-C6	124.8
C5-C6-O7	123.9
C5-C6-C8	116.0
O7-C6-C8	120.1
C6-C8-S9	109.0
C8-S9-C10	99.3

### C=C/C=C\N[C@H](C=C)C(F)(F)F

bond	length (Å)
C1=C2	1.340
C2-C3	1.449
C3=C4	1.346
C4-N5	1.388
N5-C6	1.440
C6-C7	1.509
C7=C8	1.330
C6-C9	1.523
C9-F10	1.330
C9-F11	1.338
C9-F12	1.338

angle	value (degrees)
C1-C2-C3	124.0
C2-C3-C4	125.3
C3-C4-N5	126.5
C4-N5-C6	118.2
N5-C6-C7	115.6
N5-C6-C9	108.1
C7-C6-C9	110.6
C6-C7-C8	123.6
C6-C9-F10	111.9
C6-C9-F11	111.0
C6-C9-F12	111.2
F10-C9-F11	107.4
F10-C9-F12	107.6
F11-C9-F12	107.5

### Cl[C@H]1CC[C@]2(Cl)CCCC[C@H]12

bond	length (Å)
Cl1-C2	1.788
C2-C3	1.537
C3-C4	1.545
C4-C5	1.530
C5-Cl6	1.802
C5-C7	1.526
C7-C8	1.524
C8-C9	1.525
C9-C10	1.527
C10-C11	1.522
C11-C2	1.527
C11-C5	1.533

angle	value (degrees)
Cl1-C2-C3	112.8
Cl1-C2-C11	111.6
C3-C2-C11	105.8
C2-C3-C4	105.6
C3-C4-C5	105.0
C4-C5-Cl6	110.6
C4-C5-C7	112.3
C4-C5-C11	103.8
Cl6-C5-C7	108.3
Cl6-C5-C11	110.0
C7-C5-C11	111.9
C5-C7-C8	112.8
C7-C8-C9	110.8
C8-C9-C10	111.0